Reaction thermochemistry (calculated, isolated molecules, 298.15 K, machine-learned potential, ±0.02 eV)

reaction: reaction enthalpy (eV) | ΔG (eV)
- CCC=CCCC + hydrogen chloride, Cl ⇌ CCCC(Cl)CCC: -0.698 | -0.222
- CCC=CCCC + chlorine, ClCl ⇌ CCCC=CC(C)Cl + hydrogen chloride, Cl: -1.364 | -1.324
- CCC=CCCC + 1,3-butadiene, C=CC=C ⇌ CCCC1CC=CCC1CC: -1.613 | -0.943
- CCC=CCCC + bromine, BrBr ⇌ CCCC(Br)C(Br)CC: -1.326 | -0.794